**Geometry of C#CCOCOCCC(=O)O, C7H10O4, computed (isolated molecules, Å, at the energy minimum)**

Rotational constants (GHz): 1.795, 0.594, 0.518

21
C#CCOCOCCC(=O)O
C -1.39 3.08 -2.21
C -1.16 2.55 -1.15
C -0.89 1.88 0.12
O -1.76 0.79 0.37
C -1.61 -0.26 -0.55
O -0.35 -0.86 -0.49
C -0.11 -1.51 0.75
C 1.27 -2.12 0.68
C 2.36 -1.11 0.46
O 3.33 -1.26 -0.23
O 2.17 0.02 1.19
H -1.58 3.56 -3.14
H 0.15 1.55 0.15
H -1.05 2.57 0.95
H -1.71 0.10 -1.58
H -2.40 -0.97 -0.30
H -0.86 -2.30 0.90
H -0.18 -0.81 1.57
H 1.34 -2.84 -0.13
H 1.49 -2.63 1.62
H 2.94 0.58 1.01